Isomers (calculated, gas phase, 298.15 K)

C7H9FN2O (±0.5 kcal/mol):

isomer: enthalpy above the lowest of these (kcal/mol)
NNc1ccc(CO)cc1F: 0.0
NNCOc1cccc(F)c1: 3.8
NCc1ccc(F)cc1NO: 7.4

C9H12N4O4S2 (±0.8 kcal/mol):

O=S(=O)(C/C=N/[C@@H]1CS[C@H]2NCO[C@H]21)c1nnco1: 0.0
COc1noc(S(=O)(=O)N(C#N)C2CCSCC2)n1: 5.1
C[C@@](C(=O)O)(c1nnno1)[C@@H]1CSCS[C@H]1/C=N/O: 11.2
C=CN(/C(=N/O)NO)S(=O)(=O)c1cnccc1SC: 39.1

C8H9N (±0.4 kcal/mol):

c1cc(C2CC2)ccn1: 0.0
c1ccc([C@@H]2CN2)cc1: 3.4
C#C[C@@H]1CCC[C@H]1C#N: 22.7
CC#C[C@@H]1C[C@@H]1CC#N: 37.9
C#CC[C@@H]1C[C@H]1CC#N: 42.0
CC#C[C@@H]1CN1C#CC: 88.4

C16H27N2O2P (±0.3 kcal/mol):

CP(C)[C@@H]1C[C@@H](NO)C[C@H]2C[C@@H](Cc3ccno3)C[C@@H]2C1: 0.0
CP(C)[C@@H]1C[C@@H](NO)C[C@@H]2C[C@H](Cc3ccno3)C[C@H]2C1: 0.1
CP(C)[C@@H]1C[C@@H](NO)C[C@@H]2C[C@H](Cc3ccno3)C[C@@H]2C1: 0.5
CP(C)[C@@H]1C[C@@H](NO)C[C@@H]2C[C@@H](Cc3ccno3)C[C@H]2C1: 0.7

C4H8BFO2 (±0.18 kcal/mol):

OB(O)[C@@H]1C[C@H]1CF: 0.0
OB(O)[C@@H]1C[C@@H]1CF: 0.8

C9H16N2O4 (±0.2 kcal/mol):

COC(=O)[C@@H]1C[C@](CN)(NC(C)=O)CO1: 0.0
COC(=O)[C@@H]1C[C@@](CN)(NC(C)=O)CO1: 1.5

C8H14N2O3 (±0.2 kcal/mol):

CC(=O)N/C(O)=C\C(=O)CN(C)C: 0.0
CC(=O)N/C(O)=C/C(=O)CN(C)C: 1.8

C14H27NO (±0.3 kcal/mol):

CC(C)N1COC[C@@H](C(C)(C)C)[C@@H]2C[C@@H]2C1: 0.0
CC(C)N1COC[C@@H](C(C)(C)C)[C@@H]2C[C@H]2C1: 3.4
CC(C)N1COC[C@@H](C(C)(C)C)[C@H]2C[C@H]2C1: 6.3
CC(C)N1COC[C@@H](C(C)(C)C)[C@H]2C[C@@H]2C1: 9.9